## Computed conformers (gas phase, atoms numbered as in the SMILES, hydrogens last, machine-learned potential, ±0.4 kJ/mol)

### C#CCCC(=O)/C=C\C(F)F

conformer,shape,ΔE (kJ/mol)
1,C2-C3-C4-C5 -180°; C3-C4-C5-O6 2°; C4-C5-C7-C8 170°; C7-C8-C9-F10 112°,0.0
2,C2-C3-C4-C5 179°; C3-C4-C5-O6 0°; C4-C5-C7-C8 -180°; C7-C8-C9-F10 -122°,0.1
3,C2-C3-C4-C5 64°; C3-C4-C5-O6 75°; C4-C5-C7-C8 -160°; C7-C8-C9-F10 -111°,5.4
4,C2-C3-C4-C5 65°; C3-C4-C5-O6 82°; C4-C5-C7-C8 168°; C7-C8-C9-F10 103°,6.4
5,C2-C3-C4-C5 -56°; C3-C4-C5-O6 123°; C4-C5-C7-C8 151°; C7-C8-C9-F10 112°,6.5

### CSN1CC[C@@H](C(=O)O)CC1=O

conformer,shape,ΔE (kJ/mol)
1,C1-S2-N3-C4 98°; C5-C6-C7-O8 103°; C6-C7-O9-H21 178°,0.0
2,C1-S2-N3-C4 -109°; C5-C6-C7-O8 100°; C6-C7-O9-H21 178°,1.3
3,C1-S2-N3-C4 -109°; C5-C6-C7-O8 -125°; C6-C7-O9-H21 179°,4.5
4,C1-S2-N3-C4 -104°; C5-C6-C7-O8 15°; C6-C7-O9-H21 -176°,7.5
5,C1-S2-N3-C4 98°; C5-C6-C7-O8 6°; C6-C7-O9-H21 -178°,10.9

### CO[C@@H](Cl)COC(F)(F)F

conformer,shape,ΔE (kJ/mol)
1,C1-O2-C3-Cl4 73°; O2-C3-C5-O6 70°; C3-C5-O6-C7 -174°; C5-O6-C7-F8 62°,0.0
2,C1-O2-C3-Cl4 75°; O2-C3-C5-O6 64°; C3-C5-O6-C7 100°; C5-O6-C7-F8 63°,0.1
3,C1-O2-C3-Cl4 69°; O2-C3-C5-O6 173°; C3-C5-O6-C7 177°; C5-O6-C7-F8 60°,2.7
4,C1-O2-C3-Cl4 70°; O2-C3-C5-O6 178°; C3-C5-O6-C7 -99°; C5-O6-C7-F8 -64°,3.5
5,C1-O2-C3-Cl4 76°; O2-C3-C5-O6 83°; C3-C5-O6-C7 -73°; C5-O6-C7-F8 -39°,5.7

### CS[C@@]12CC[C@@](F)(Cl)O[C@@H]1NC[C@@H]2[N+](=O)[O-]

conformer,shape,ΔE (kJ/mol)
1,C1-S2-C3-C4 67°; C12-C13-N14-O15 -17°,0.0
2,C1-S2-C3-C4 -171°; C12-C13-N14-O15 -20°,1.5
3,C1-S2-C3-C4 69°; C12-C13-N14-O15 160°,9.4
4,C1-S2-C3-C4 -50°; C12-C13-N14-O15 165°,13.1
5,C1-S2-C3-C4 -170°; C12-C13-N14-O15 157°,20.1

### CS[C@@]12CC[C@@](F)(Cl)O[C@@H]1NC[C@H]2[N+](=O)[O-]

conformer,shape,ΔE (kJ/mol)
1,C1-S2-C3-C4 -178°; C12-C13-N14-O15 -164°; S2 on C3 equatorial; C13 on C3 axial; F7 on C6 equatorial; Cl8 on C6 axial; N11 on C10 equatorial,0.0
2,C1-S2-C3-C4 -79°; C12-C13-N14-O15 11°; S2 on C3 equatorial; C13 on C3 axial; F7 on C6 equatorial; Cl8 on C6 axial; N11 on C10 equatorial,8.4
3,C1-S2-C3-C4 -166°; C12-C13-N14-O15 22°,8.6
4,C1-S2-C3-C4 51°; C12-C13-N14-O15 -170°,14.4

### CO[C@@H]1CC[C@@H]2CSC[C@@H]2C1

conformer,shape,ΔE (kJ/mol)
1,C1-O2-C3-C4 -164°; O2 on C3 equatorial; C7 on C6 axial; C9 on C10 equatorial,0.0
2,C1-O2-C3-C4 -75°; O2 on C3 equatorial; C7 on C6 axial; C9 on C10 equatorial,0.2
3,C1-O2-C3-C4 69°; O2 on C3 equatorial; C7 on C6 axial; C9 on C10 equatorial,7.8
4,C1-O2-C3-C4 -172°,22.2
5,C1-O2-C3-C4 -79°,22.6